## Calculated conformers of c1ncc(NC[C@H]2CCCCN2)o1 (gas phase, atoms numbered as in the SMILES, hydrogens last, ±0.004 eV)

conformer: shape | ΔE (eV)
1: C3-C4-N5-C6 14°; C4-N5-C6-C7 173°; N5-C6-C7-C8 177°; C6 on C7 equatorial | 0.000
2: C3-C4-N5-C6 -18°; C4-N5-C6-C7 -77°; N5-C6-C7-C8 174°; C6 on C7 equatorial | 0.041
3: C3-C4-N5-C6 130°; C4-N5-C6-C7 -72°; N5-C6-C7-C8 174°; C6 on C7 equatorial | 0.055
4: C3-C4-N5-C6 12°; C4-N5-C6-C7 -168°; N5-C6-C7-C8 -62°; C6 on C7 equatorial | 0.103